**Isomers, computed (isolated molecules, 298.15 K)**

C10H17OP (±0.2 kcal/mol)

| isomer | relative enthalpy (kcal/mol) |
| --- | --- |
| C=CC/C=C/OCC(=C)P(C)C | 0.0 |
| C=CC/C=C\OCC(=C)P(C)C | 0.2 |

C11H22O (±0.5 kcal/mol)

| isomer | relative enthalpy (kcal/mol) |
| --- | --- |
| CC(C)(C)[C@H]1CCC[C@@H](CO)C1 | 0.0 |
| CC(C)(C)[C@@H]1CC[C@@H](CO)CC1 | 0.2 |
| CC(C)(C)[C@H]1CC[C@H](CCO)C1 | 4.6 |
| CO[C@H]1CCC[C@@H](C(C)(C)C)C1 | 8.0 |
| CO[C@@H]1CC[C@@H](C(C)(C)C)CC1 | 8.1 |
| COC[C@@H]1CC[C@@H](C(C)C)CC1 | 10.2 |

C12H14 (±0.5 kcal/mol)

| isomer | relative enthalpy (kcal/mol) |
| --- | --- |
| C[C@@H]1[C@H]2[C@H](Cc3ccccc3)[C@@H]12 | 0.0 |
| C1=C[C@H]2C(=C1)C=C[C@H]2C1CCC1 | 5.3 |
| C=C(C)[C@@H]1C=C[C@H](C#CC)C=C1 | 21.1 |
| C=CC[C@@H]1C=C[C@@H](C#CC)C=C1 | 24.6 |
| CC#C[C@@H]1C=C[C@H](C2CC2)C=C1 | 30.3 |
| C#CC[C@@H]1C=C[C@@H](C2CC2)C=C1 | 31.9 |

C8H8ClNO (±0.2 kcal/mol)

| isomer | relative enthalpy (kcal/mol) |
| --- | --- |
| C=C/C=C(\CCl)C(=O)CC#N | 0.0 |
| C=C/C=C(/CCl)C(=O)CC#N | 2.9 |

C11H14S2 (±0.2 kcal/mol)

| isomer | relative enthalpy (kcal/mol) |
| --- | --- |
| C=C[C@H](S)C[C@H](C=C)c1cccs1 | 0.0 |
| C=C[C@H](S)C[C@@H](C=C)c1cccs1 | 0.5 |

C4H7ClSi (±0.3 kcal/mol)

| isomer | relative enthalpy (kcal/mol) |
| --- | --- |
| C#CCC[SiH2]Cl | 0.0 |
| CC#C[SiH2]CCl | 19.7 |